## Electron affinities of radicals (calculated, gas phase, 298.15 K, ±2 kJ/mol)

radical: anion; electron affinity (kJ/mol)
CC(C)(C)N1CCOC(C[NH])C1: CC(C)(C)N1CCOC(C[NH-])C1; 84.9
CC(C)(C)N1CCOC([NH])C1: CC(C)(C)N1CCOC([NH-])C1; 124.7
CC(C)(C)N1CCOC(C[O])C1: CC(C)(C)N1CCOC(C[O-])C1; 195.0
CC(C)(C)N1CCOC([S])C1: CC(C)(C)N1CCOC([S-])C1; 215.2
[CH2]S(=O)(=O)C1CN(C(C)(C)C)CCO1: [CH2-]S(=O)(=O)C1CN(C(C)(C)C)CCO1; 222.8
CC(C)(C)N1CCOC([O])C1: CC(C)(C)N1CCOC([O-])C1; 229.4
CC(C)(C)N1CCOC(C([O])=O)C1: CC(C)(C)N1CCOC(C(=O)[O-])C1; 342.6